Bond dissociation enthalpies of C=C(C)C(CN)CC(=O)OC, calculated (isolated molecules, 298.15 K, from a machine-learned potential, ±2 kJ/mol):

| bond | radicals formed | bond dissociation enthalpy (kJ/mol) |
| --- | --- | --- |
| C-C | C=C(C)[CH]CC(=O)OC + [CH2]N | 288 |
| C-C | C=C(C)[CH]CN + [CH2]C(=O)OC | 306 |
| C-N | [CH2]C(CC(=O)OC)C(=C)C + [NH2] (amino radical) | 360 |
| C-O | C=C(C)C(CN)CC([O])=O + [CH3] (methyl radical) | 365 |
| C-H | C=C(C)[C](CN)CC(=O)OC + [H] (hydrogen atom) | 366 |
| C-H | [CH2]C(=C)C(CN)CC(=O)OC + [H] (hydrogen atom) | 369 |
| C-H | C=C(C)C([CH]N)CC(=O)OC + [H] (hydrogen atom) | 385 |
| C-C | [CH2]C(CN)C(=C)C + CO[C]=O | 394 |
| C-H | C=C(C)C([CH]C(=O)OC)CN + [H] (hydrogen atom) | 397 |
| C-C | C=[C]C + COC(=O)C[CH]CN | 408 |
| C-C | C=[C]C(CN)CC(=O)OC + [CH3] (methyl radical) | 412 |
| C-H | [CH2]OC(=O)CC(CN)C(=C)C + [H] (hydrogen atom) | 414 |
| N-H | C=C(C)C(C[NH])CC(=O)OC + [H] (hydrogen atom) | 419 |
| C-O | C=C(C)C(CN)C[C]=O + C[O] (methoxy radical) | 419 |
| C-H | [CH]=C(C)C(CN)CC(=O)OC + [H] (hydrogen atom) | 465 |